**Conformers, calculated (isolated molecules, atoms numbered as in the SMILES, hydrogens last, machine-learned potential, ±0.1 kcal/mol)**

O=CCCc1cccc(F)c1:

{"conformer": "1", "shape": "O1-C2-C3-C4 12°; C2-C3-C4-C5 77°; C3-C4-C5-C6 -93°", "energy_above_the_lowest_kcal_per_mol": 0.00}
{"conformer": "2", "shape": "O1-C2-C3-C4 0°; C2-C3-C4-C5 -180°; C3-C4-C5-C6 -90°", "energy_above_the_lowest_kcal_per_mol": 0.02}
{"conformer": "3", "shape": "O1-C2-C3-C4 -118°; C2-C3-C4-C5 -178°; C3-C4-C5-C6 -86°", "energy_above_the_lowest_kcal_per_mol": 1.21}
{"conformer": "4", "shape": "O1-C2-C3-C4 -112°; C2-C3-C4-C5 -63°; C3-C4-C5-C6 103°", "energy_above_the_lowest_kcal_per_mol": 1.48}
{"conformer": "5", "shape": "O1-C2-C3-C4 135°; C2-C3-C4-C5 -62°; C3-C4-C5-C6 -70°", "energy_above_the_lowest_kcal_per_mol": 1.49}

O=Cc1cccc(CCC(F)(F)F)c1:

{"conformer": "1", "shape": "O1-C2-C3-C4 179°; C6-C7-C8-C9 -92°; C7-C8-C9-C10 179°; C8-C9-C10-F11 180°", "energy_above_the_lowest_kcal_per_mol": 0.00}
{"conformer": "2", "shape": "O1-C2-C3-C4 -180°; C6-C7-C8-C9 -107°; C7-C8-C9-C10 71°; C8-C9-C10-F11 55°", "energy_above_the_lowest_kcal_per_mol": 0.85}
{"conformer": "3", "shape": "O1-C2-C3-C4 -1°; C6-C7-C8-C9 -77°; C7-C8-C9-C10 -73°; C8-C9-C10-F11 66°", "energy_above_the_lowest_kcal_per_mol": 1.23}